Computed reaction thermochemistry (gas phase, 298.15 K, from a machine-learned potential, ±0.7 kcal/mol)

reaction: type; ΔH (kcal/mol); Gibbs energy of reaction (kcal/mol)
COC(=O)c1cc(Br)[nH]n1 + hydrogen chloride, Cl ⇌ COC(=O)c1cc(Cl)[nH]n1 + hydrogen bromide, Br: exchange of bromine for chlorine; 1.2; 1.2
COC(=O)c1cc(Br)[nH]n1 + water, O ⇌ methanol, CO + O=C(O)c1cc(Br)[nH]n1: hydrolysis of the C(=O)-O bond; 4.6; 3.5
COC(=O)c1cc(C(=O)O)[nH]n1 ⇌ COC(=O)c1cc[nH]n1 + carbon dioxide, O=C=O: loss of carbon dioxide; -4.3; -15.0
COC(=O)c1cc(C(=O)O)[nH]n1 + nitric acid, O[N+](=O)[O-] ⇌ COC(=O)c1n[nH]c(C(=O)O)c1[N+](=O)[O-] + water, O: nitration of the aromatic ring with nitric acid; -19.5; -17.4
COC(=O)c1cc(C(C)(C)C)n[nH]1 + methane, C ⇌ ethane, CC + COC(=O)c1cc(C(C)C)n[nH]1: exchange of groups with methane; 5.0; 3.4
COC(=O)c1cc(C(C)(C)C)n[nH]1 + nitric acid, O[N+](=O)[O-] ⇌ COC(=O)c1[nH]nc(C(C)(C)C)c1[N+](=O)[O-] + water, O: nitration of the aromatic ring with nitric acid; -21.2; -19.7
COC(=O)c1cc(C(C)=O)n[nH]1 + methane, C ⇌ ethane, CC + COC(=O)c1cc(C=O)n[nH]1: exchange of groups with methane; 10.2; 9.8
COC(=O)c1cc(C(C)=O)n[nH]1 + water, O ⇌ CC(=O)c1cc(C(=O)O)[nH]n1 + methanol, CO: hydrolysis of the C(=O)-O bond; 5.4; 4.3
COC(=O)c1cc(CN)[nH]n1 + water, O ⇌ methanol, CO + NCc1cc(C(=O)O)n[nH]1: hydrolysis of the C(=O)-O bond; 3.6; 2.7
COC(=O)c1cc(CN)[nH]n1 + methane, C ⇌ methylamine, CN + COC(=O)c1cc(C)[nH]n1: exchange of groups with methane; 5.3; 2.7
COC(=O)c1cc(CO)n[nH]1 + methane, C ⇌ methanol, CO + COC(=O)c1cc(C)n[nH]1: exchange of groups with methane; 4.3; 1.9
COC(=O)c1cc(CO)n[nH]1 ⇌ COC(=O)c1cc(C=O)n[nH]1 + hydrogen, [H][H]: loss of hydrogen from the alcohol; 15.2; 6.9
COC(=O)c1cc(NC(C)=O)[nH]n1 + water, O ⇌ CC(=O)Nc1cc(C(=O)O)n[nH]1 + methanol, CO: hydrolysis of the C(=O)-O bond; 3.5; 2.5
COC(=O)c1cc(O)[nH]n1 + water, O ⇌ methanol, CO + O=C(O)c1cc(O)[nH]n1: hydrolysis of the C(=O)-O bond; 3.7; 2.9
COC(=O)c1cc(O)[nH]n1 + methane, C ⇌ methyl formate, COC=O + Cc1cc(O)[nH]n1: exchange of groups with methane; 6.6; 4.2